## Computed dissociation curves (gas phase, molecules kept rigid in the shapes that they have in contact, zero with the same shapes far apart, from a machine-learned potential, ±0.1 kcal/mol)

### CCCC=S and CS, C···S

distance (Å): interaction energy (kcal/mol)
3.23: -2.0
3.43: -3.4
3.63: -3.7
3.83: -3.5
4.03: -3.1
4.33: -2.4
4.63: -1.9
5.13: -1.2
5.63: -0.7
6.63: -0.3
7.63: -0.2
9.63: -0.1

### OC(Cl)Cl and COC, H···O

1.29: -2.2
1.49: -10.1
1.69: -11.7
1.89: -10.9
2.09: -9.3
2.39: -6.8
2.69: -4.9
3.19: -2.8
3.69: -1.7
4.69: -0.7
5.69: -0.3
7.69: -0.1

### CC(=O)NCO and C#C, N···C

2.83: -2.8
3.03: -4.6
3.23: -5.1
3.43: -4.8
3.63: -4.3
3.93: -3.3
4.23: -2.5
4.73: -1.6
5.23: -1.0
6.23: -0.4
7.23: -0.2
9.23: -0.1

### C[C@@H](Br)[S@@](C)=O and CO, O···H

1.44: -3.5
1.64: -8.6
1.84: -9.6
2.04: -9.0
2.24: -7.9
2.54: -6.0
2.84: -4.5
3.34: -2.7
3.84: -1.7
4.84: -0.7
5.84: -0.4
7.84: -0.1

### O=COCO and CSC, H···S

1.89: -2.9
2.09: -6.4
2.29: -7.2
2.49: -6.7
2.69: -5.8
2.99: -4.4
3.29: -3.1
3.79: -1.7
4.29: -1.0
5.29: -0.3
6.29: -0.1
8.29: 0.0

### CCC(=N)OC and CSC, H···S

2.17: -2.1
2.37: -4.3
2.57: -4.8
2.77: -4.5
2.97: -3.9
3.27: -3.0
3.57: -2.2
4.07: -1.3
4.57: -0.8
5.57: -0.4
6.57: -0.2
8.57: -0.1